## Tautomers, computed (isolated molecules, 298.15 K, from a machine-learned potential, ±3 kJ/mol)

{"tautomer_a": "OC(=Cc1cccs1)ON=Cc1ccco1", "tautomer_b": "O=C(Cc1cccs1)ON=Cc1ccco1", "delta_h_a_to_b_kj_per_mol": -68, "delta_g_a_to_b_kj_per_mol": -68, "b_at_equilibrium": ">99"}